# Fish of single atoms of H, O and S, H6S4O5, computed

Start (Å):
S (3.92, 0.03, -0.03); H (2.69, 0.74, 0.02); O (1.42, 1.02, 0.02); S (0.14, 1.82, -0.06); H (-0.81, 1.17, 0.07); H (-1.88, 0.32, -0.07); O (-2.95, -0.66, 0.07); O (-3.85, -1.38, 0.01); H (-3.91, 0.12, -0.02); S (-3.83, 1.34, -0.01); H (-2.87, 0.53, -0.06); O (-0.82, -1.14, 0.08); O (0.10, -1.87, -0.02); H (1.50, -1.16, 0.01); S (2.69, -0.71, -0.07)

Relaxed: HS2, H2S, HO2, SO, H2 (hydrogen) and O2 (oxygen)
Energy released: 2584 kJ/mol, ±2%

Relaxed positions (Å):
S (4.03, -0.30, -0.30); H (2.85, 0.34, -0.22); O (2.35, 2.59, 0.24); S (1.01, 3.14, 0.53); H (-2.06, 1.15, 1.54); H (-1.52, 0.86, 1.12); O (-2.71, -1.96, -0.12); O (-3.84, -2.37, 0.00); H (-5.44, -0.03, -0.56); S (-4.95, 1.21, -0.66); H (-3.71, 0.80, -0.40); O (0.59, -0.03, -0.21); O (0.32, -1.33, -0.23); H (1.21, -1.75, -0.32); S (3.42, -2.17, -0.46)

Heated to 2200 K, 1.5 ps at each temperature: HS2, SO2, H2S, H2, O2 (oxygen) and HO


# House of single atoms of Cl and Na, Na8Cl8

Start (Å):
Cl -4.96 0.01 0.05
Na -2.63 -0.01 -0.02
Cl -0.30 -0.00 -0.04
Na 2.00 -0.04 0.01
Cl 4.36 0.02 0.09
Na 5.05 1.60 0.11
Cl 5.00 4.11 0.06
Na 4.97 6.41 -0.13
Cl 3.45 8.03 0.02
Na 1.88 9.73 -0.07
Cl 0.24 11.42 0.04
Na -1.51 10.24 0.08
Cl -3.09 8.55 -0.00
Na -4.69 6.85 -0.04
Cl -4.94 4.78 -0.06
Na -5.08 2.31 0.00

Relaxed: Na8Cl8
Energy released: 634 kJ/mol, ±2%

Relaxed positions (Å):
Cl (-4.91, 0.40, -0.01); Na (-2.73, -0.82, -0.05); Cl (-0.37, -1.65, -0.08); Na (2.08, -1.16, -0.02); Cl (4.39, -0.22, 0.03); Na (5.77, 1.86, 0.04); Cl (6.69, 4.19, 0.04); Na (5.99, 6.59, -0.01); Cl (4.80, 8.79, -0.06); Na (2.68, 10.11, -0.00); Cl (0.35, 11.01, 0.04); Na (-2.08, 10.44, 0.06); Cl (-4.38, 9.45, 0.08); Na (-5.78, 7.38, 0.05); Cl (-6.67, 5.04, -0.00); Na (-6.08, 2.61, -0.01)


# Pair of linked rings of single atoms of O and Si, Si12O12

Start (Å):
O 3.05 -0.02 0.02
Si 2.54 1.61 -0.03
O 1.49 2.55 0.02
Si 0.16 2.99 0.03
O -1.61 2.80 0.06
Si -2.60 1.51 -0.02
O -2.90 0.07 -0.01
Si -2.58 -1.45 -0.05
O -1.56 -2.81 -0.00
Si 0.06 -3.05 0.07
O 1.43 -2.66 0.01
Si 2.52 -1.49 0.08
O 6.22 -0.00 -0.02
Si 5.72 0.01 1.56
O 4.60 -0.06 2.60
Si 3.07 0.01 3.09
O 1.57 0.00 2.71
Si 0.51 -0.06 1.52
O 0.18 0.04 -0.01
Si 0.57 0.03 -1.46
O 1.52 0.00 -2.64
Si 3.16 0.07 -3.06
O 4.55 -0.06 -2.50
Si 5.68 -0.01 -1.43

Relaxed: Si12O12
Energy released: 682 kcal/mol, ±2%

Relaxed positions (Å):
O (2.74, -0.50, 0.56); Si (2.81, 1.08, -0.27); O (1.75, 2.06, 0.46); Si (0.17, 2.67, 0.62); O (-0.63, 2.10, -0.67); Si (-1.49, 1.12, -1.80); O (-2.55, 0.26, -0.73); Si (-2.90, -1.16, -0.07); O (-1.62, -2.18, -0.64); Si (-0.40, -3.20, -0.87); O (0.92, -2.03, -0.90); Si (2.44, -2.34, 0.29); O (5.56, 0.28, 0.23); Si (5.49, -0.05, 1.81); O (4.18, 0.84, 2.40); Si (2.95, 1.17, 3.44); O (1.74, 0.09, 2.96); Si (1.42, -0.78, 1.65); O (0.24, -0.16, 0.68); Si (0.30, -0.35, -0.99); O (1.86, 0.33, -1.55); Si (2.96, -0.43, -2.83); O (4.35, -0.04, -2.17); Si (5.06, 1.25, -1.10)


# Snake of single atoms of N, N12

Start (Å):
N (0.08, -0.03, 0.11); N (0.71, 1.24, -0.08); N (1.85, 1.91, -0.02); N (2.83, 0.96, -0.01); N (3.48, -0.13, -0.11); N (4.33, -1.28, 0.03); N (5.45, -1.87, -0.07); N (6.43, -0.81, 0.09); N (7.14, 0.45, -0.02); N (7.95, 1.35, 0.05); N (9.13, 1.64, -0.00); N (10.08, 0.63, -0.09)

Relaxed: N6 and 3 N2 (nitrogen)
Energy released: 23.6 eV, ±2%

Relaxed positions (Å):
N (0.58, -1.83, 0.26); N (0.31, -0.96, -0.35); N (2.57, 1.25, 0.89); N (3.23, 0.42, 0.49); N (3.84, -0.51, -0.07); N (4.99, -0.83, 0.75); N (5.59, -1.78, 0.20); N (6.23, -2.63, -0.18); N (5.56, 2.29, -0.36); N (6.48, 2.85, -0.53); N (10.20, 3.42, -0.59); N (9.88, 2.37, -0.61)

Heated to 2200 K, 1.5 ps at each temperature: 6 N2